**Calculated conformers (gas phase, atoms numbered as in the SMILES, hydrogens last, from a machine-learned potential, ±0.4 kJ/mol)**

CC(=O)CCC(=O)CCCO

{"conformer": "1", "shape": "C1-C2-C4-C5 -152°; C2-C4-C5-C6 68°; C4-C5-C6-O7 0°; C5-C6-C8-C9 -95°; C6-C8-C9-C10 -51°; hydrogen bond O11-H···O7 2.13 Å", "energy_above_the_lowest_kj_per_mol": 0.00}
{"conformer": "2", "shape": "C1-C2-C4-C5 -158°; C2-C4-C5-C6 66°; C4-C5-C6-O7 10°; C5-C6-C8-C9 -174°; C6-C8-C9-C10 179°", "energy_above_the_lowest_kj_per_mol": 2.27}
{"conformer": "3", "shape": "C1-C2-C4-C5 153°; C2-C4-C5-C6 -66°; C4-C5-C6-O7 -4°; C5-C6-C8-C9 -178°; C6-C8-C9-C10 -179°", "energy_above_the_lowest_kj_per_mol": 4.05}
{"conformer": "4", "shape": "C1-C2-C4-C5 165°; C2-C4-C5-C6 -66°; C4-C5-C6-O7 -19°; C5-C6-C8-C9 -92°; C6-C8-C9-C10 173°", "energy_above_the_lowest_kj_per_mol": 4.65}
{"conformer": "5", "shape": "C1-C2-C4-C5 179°; C2-C4-C5-C6 180°; C4-C5-C6-O7 -7°; C5-C6-C8-C9 164°; C6-C8-C9-C10 71°; hydrogen bond O11-H···O7 1.86 Å", "energy_above_the_lowest_kj_per_mol": 5.38}

CC(=O)CCC(=O)CCF

{"conformer": "1", "shape": "C1-C2-C4-C5 -174°; C2-C4-C5-C6 64°; C4-C5-C6-O7 27°; C5-C6-C8-C9 -175°; C6-C8-C9-F10 178°", "energy_above_the_lowest_kj_per_mol": 0.00}
{"conformer": "2", "shape": "C1-C2-C4-C5 -157°; C2-C4-C5-C6 66°; C4-C5-C6-O7 7°; C5-C6-C8-C9 -121°; C6-C8-C9-F10 66°", "energy_above_the_lowest_kj_per_mol": 0.83}
{"conformer": "3", "shape": "C1-C2-C4-C5 -168°; C2-C4-C5-C6 65°; C4-C5-C6-O7 20°; C5-C6-C8-C9 -42°; C6-C8-C9-F10 -57°", "energy_above_the_lowest_kj_per_mol": 3.31}
{"conformer": "4", "shape": "C1-C2-C4-C5 170°; C2-C4-C5-C6 -63°; C4-C5-C6-O7 -24°; C5-C6-C8-C9 -61°; C6-C8-C9-F10 81°", "energy_above_the_lowest_kj_per_mol": 3.82}
{"conformer": "5", "shape": "C1-C2-C4-C5 180°; C2-C4-C5-C6 179°; C4-C5-C6-O7 -1°; C5-C6-C8-C9 180°; C6-C8-C9-F10 180°", "energy_above_the_lowest_kj_per_mol": 6.75}